Bond dissociation enthalpies of CC(=O)C1(Cl)NCC2CCCCCCC2O1 (calculated, gas phase, 298.15 K, ±0.6 kcal/mol):

bond	radicals formed	bond dissociation enthalpy (kcal/mol)
N-H	CC(=O)C1(Cl)[N]CC2CCCCCCC2O1 + hydrogen atom, [H]	103.1
C-H	CC(=O)C1(Cl)NCC2CCCCCC[C]2O1 + hydrogen atom, [H]	97.5
C-H	[CH2]C(=O)C1(Cl)NCC2CCCCCCC2O1 + hydrogen atom, [H]	97.1
C-H	CC(=O)C1(Cl)NCC2CC[CH]CCCC2O1 + hydrogen atom, [H]	97.1
C-H	CC(=O)C1(Cl)NCC2CCCCC[CH]C2O1 + hydrogen atom, [H]	96.8
C-H	CC(=O)C1(Cl)NC[C]2CCCCCCC2O1 + hydrogen atom, [H]	96.4
C-H	CC(=O)C1(Cl)NCC2[CH]CCCCCC2O1 + hydrogen atom, [H]	95.4
C-H	CC(=O)C1(Cl)NCC2CCCC[CH]CC2O1 + hydrogen atom, [H]	95.1
C-H	CC(=O)C1(Cl)NCC2C[CH]CCCCC2O1 + hydrogen atom, [H]	94.9
C-H	CC(=O)C1(Cl)NCC2CCC[CH]CCC2O1 + hydrogen atom, [H]	93.5
C-H	CC(=O)C1(Cl)N[CH]C2CCCCCCC2O1 + hydrogen atom, [H]	92.7
C-C	methyl radical, [CH3] + O=[C]C1(Cl)NCC2CCCCCCC2O1	89.0
C-C	acetyl radical, C[C]=O + Cl[C]1NCC2CCCCCCC2O1	84.2
C-Cl	CC(=O)[C]1NCC2CCCCCCC2O1 + chlorine atom, [Cl]	69.1